Calculated reaction energies (gas phase, 298.15 K, ±0.02 eV):

reaction: type | reaction enthalpy (eV) | ΔG (eV)
- O=C(Br)c1nnon1 + methane, C ⇌ Cc1nnon1 + O=CBr: exchange of groups with methane | -0.171 | -0.267
- O=C(Br)c1nnon1 + hydrogen chloride, Cl ⇌ O=C(Cl)c1nnon1 + hydrogen bromide, Br: exchange of bromine for chlorine | 0.026 | 0.025